Bond strengths, computed (gas phase, 298.15 K, from a machine-learned potential, ±0.02 eV):

**CCC1CCC(CC(=O)O)C1=O**

| bond | radicals formed | bond dissociation enthalpy (eV) |
| --- | --- | --- |
| O-H | CCC1CCC(CC([O])=O)C1=O + [H] | 4.798 |
| C-O | CCC1CCC(C[C]=O)C1=O + [OH] | 4.773 |
| C-H | [CH2]CC1CCC(CC(=O)O)C1=O + [H] | 4.393 |
| C-H | CCC1C[CH]C(CC(=O)O)C1=O + [H] | 4.328 |
| C-H | CCC1[CH]CC(CC(=O)O)C1=O + [H] | 4.288 |
| C-H | C[CH]C1CCC(CC(=O)O)C1=O + [H] | 4.266 |
| C-H | CCC1CCC([CH]C(=O)O)C1=O + [H] | 4.124 |
| C-C | [CH2]C1CCC(CC)C1=O + O=[C]O | 4.083 |
| C-C | [CH3] + [CH2]C1CCC(CC(=O)O)C1=O | 3.890 |
| C-H | CCC1CC[C](CC(=O)O)C1=O + [H] | 3.867 |
| C-H | CC[C]1CCC(CC(=O)O)C1=O + [H] | 3.816 |
| C-C | [CH2]C + O=C(O)CC1CC[CH]C1=O | 3.511 |
| C-C | CCC1CC[CH]C1=O + [CH2]C(=O)O | 3.425 |

**C=Cc1cnc(C)c(S(=O)(=O)CC#N)c1N(C)C**

| bond | radicals formed | bond dissociation enthalpy (eV) |
| --- | --- | --- |
| C-C | [CH2]S(=O)(=O)c1c(C)ncc(C=C)c1N(C)C + [C]#N | 5.081 |
| C-C | [CH]=C + Cc1nc[c]c(N(C)C)c1S(=O)(=O)CC#N | 4.910 |
| C-H | [CH]=Cc1cnc(C)c(S(=O)(=O)CC#N)c1N(C)C + [H] | 4.844 |
| C-H | C=Cc1[c]nc(C)c(S(=O)(=O)CC#N)c1N(C)C + [H] | 4.601 |
| C-H | C=[C]c1cnc(C)c(S(=O)(=O)CC#N)c1N(C)C + [H] | 4.415 |
| C-C | C=Cc1cn[c]c(S(=O)(=O)CC#N)c1N(C)C + [CH3] | 4.314 |
| C-H | C=Cc1cnc(C)c(S(=O)(=O)[CH]C#N)c1N(C)C + [H] | 4.034 |
| C-H | [CH2]c1ncc(C=C)c(N(C)C)c1S(=O)(=O)CC#N + [H] | 3.955 |
| C-H | [CH2]N(C)c1c(C=C)cnc(C)c1S(=O)(=O)CC#N + [H] | 3.940 |
| C-N | C=Cc1[c]c(S(=O)(=O)CC#N)c(C)nc1 + C[N]C | 3.888 |
| C-S | C=Cc1cnc(C)[c]c1N(C)C + N#CC[S](=O)=O | 3.306 |
| C-N | C=Cc1cnc(C)c(S(=O)(=O)CC#N)c1[N]C + [CH3] | 3.152 |
| C-S | C=Cc1cnc(C)c([S](=O)=O)c1N(C)C + [CH2]C#N | 2.471 |

**COC(=O)C1C=C(c2ccco2)C1**

| bond | radicals formed | bond dissociation enthalpy (eV) |
| --- | --- | --- |
| C-C | COC(=O)C1C=[C]C1 + [c]1ccco1 | 5.640 |
| C-H | COC(=O)C1C=C(c2[c]cco2)C1 + [H] | 5.214 |
| C-H | COC(=O)C1C=C(c2c[c]co2)C1 + [H] | 5.206 |
| C-H | COC(=O)C1C=C(c2cc[c]o2)C1 + [H] | 5.194 |
| C-H | COC(=O)C1[C]=C(c2ccco2)C1 + [H] | 4.935 |
| C-O | C[O] + O=[C]C1C=C(c2ccco2)C1 | 4.333 |
| C-H | [CH2]OC(=O)C1C=C(c2ccco2)C1 + [H] | 4.309 |
| C-H | COC(=O)C1[CH]C(c2ccco2)=C1 + [H] | 4.062 |
| C-O | [CH3] + [O]C(=O)C1C=C(c2ccco2)C1 | 3.794 |
| C-H | COC(=O)[C]1C=C(c2ccco2)C1 + [H] | 3.501 |
| C-C | CO[C]=O + [CH]1C=C(c2ccco2)C1 | 3.405 |